Computed positions (bohr), molecules relaxed and distorted. Atoms in the order of the SMILES, hydrogens last

**F/C=C/[C@@H]1C[C@@H]1CF**

0.0099 hartree higher:
{"atoms": ["F", "C", "C", "C", "C", "C", "C", "F", "H", "H", "H", "H", "H", "H", "H", "H"],
 "positions": [[-3.837, 4.073, 2.91], [-2.799, 2.678, 1.258], [-2.339, 0.159, 1.698], [-1.273, -1.589, -0.171], [1.203, -2.961, 0.488], [1.123, -1.035, -1.621], [2.59, 1.331, -1.277], [1.565, 3.192, -2.864], [-2.151, 3.615, -0.453], [-3.108, -0.565, 3.44], [-2.597, -2.673, -1.224], [2.125, -2.352, 2.23], [1.378, -4.891, 0.035], [1.176, -1.853, -3.464], [4.513, 1.1, -1.879], [2.447, 1.946, 0.71]]}

Relaxed:
{"atoms": ["F", "C", "C", "C", "C", "C", "C", "F", "H", "H", "H", "H", "H", "H", "H", "H"],
 "positions": [[-3.863, 4.093, 2.954], [-2.745, 2.59, 1.24], [-2.418, 0.147, 1.693], [-1.252, -1.625, -0.143], [1.181, -2.947, 0.506], [1.121, -1.05, -1.615], [2.569, 1.34, -1.281], [1.569, 3.245, -2.804], [-2.164, 3.593, -0.439], [-3.099, -0.611, 3.467], [-2.597, -2.782, -1.163], [2.103, -2.359, 2.231], [1.387, -4.92, 0.042], [1.18, -1.807, -3.511], [4.532, 1.091, -1.849], [2.499, 1.999, 0.667]]}

**C=CC(O)(O)C[Si](C)(C)C**

Relaxed:
{"atoms": ["C", "C", "C", "O", "O", "C", "Si", "C", "C", "C", "H", "H", "H", "H", "H", "H", "H", "H", "H", "H", "H", "H", "H", "H", "H", "H"],
 "positions": [[-0.973, -4.828, 5.562], [-1.193, -2.477, 4.701], [0.246, -1.404, 2.495], [1.939, -3.276, 1.659], [1.598, 0.775, 3.288], [-1.518, -0.53, 0.394], [-0.12, 1.488, -2.201], [0.153, 4.84, -1.158], [3.062, 0.311, -3.222], [-2.343, 1.27, -4.939], [0.293, -6.158, 4.673], [-2.067, -5.455, 7.167], [-2.47, -1.146, 5.588], [2.823, -2.597, 0.227], [2.636, 0.266, 4.692], [-2.394, -2.211, -0.422], [-3.045, 0.577, 1.24], [1.434, 4.997, 0.443], [-1.682, 5.583, -0.579], [0.859, 6.032, -2.686], [4.47, 0.536, -1.732], [3.017, -1.669, -3.808], [3.718, 1.401, -4.845], [-1.689, 2.416, -6.522], [-2.521, -0.675, -5.601], [-4.225, 1.933, -4.42]]}

0.2529 hartree higher:
{"atoms": ["C", "C", "C", "O", "O", "C", "Si", "C", "C", "C", "H", "H", "H", "H", "H", "H", "H", "H", "H", "H", "H", "H", "H", "H", "H", "H"],
 "positions": [[-0.97, -4.798, 5.392], [-1.24, -2.461, 4.718], [0.174, -1.154, 2.611], [2.035, -3.21, 1.868], [1.49, 0.654, 3.626], [-1.542, -0.806, 0.525], [0.156, 1.347, -2.393], [0.265, 5.047, -1.273], [3.26, 0.283, -2.971], [-2.437, 1.179, -4.919], [0.142, -6.089, 4.613], [-1.834, -5.566, 7.173], [-2.03, -1.375, 5.553], [2.641, -2.566, 0.097], [2.698, 0.111, 4.539], [-2.545, -2.37, -0.425], [-2.823, 0.767, 1.31], [1.411, 5.012, 0.624], [-1.723, 5.769, -0.597], [0.816, 5.957, -2.811], [4.382, 0.45, -1.666], [2.933, -1.48, -3.702], [3.785, 1.642, -4.86], [-1.788, 2.446, -6.313], [-2.492, -0.618, -5.588], [-4.223, 1.814, -4.694]]}